Reaction energies (calculated, gas phase, 298.15 K, ±2 kJ/mol)

reaction: heat of reaction (kJ/mol) | ΔG (kJ/mol)
- CC(O)CN(C)C + chlorine, ClCl -> CC(O)CN(C)CCl + hydrogen chloride, Cl: -134.9 | -133.2
- CC(O)CN(C)C + methane, C -> CCN(C)C + ethanol, CCO: 39.2 | 28.6
- CC(O)CN(C)C -> CC(=O)CN(C)C + hydrogen, [H][H]: 70.8 | 30.9
- CC(O)CN(C)C -> CC=CN(C)C + water, O: 37.5 | -10.9
- CC(C)(N)CBr + ammonia, N -> CC(C)(N)CN + hydrogen bromide, Br: 23.7 | 26.4
- CC(C)(N)CBr + chlorine, ClCl -> CC(C)(N)C(Cl)Br + hydrogen chloride, Cl: -110.1 | -107.0
- CC(C)(N)CBr + hydrogen chloride, Cl -> CC(C)(N)CCl + hydrogen bromide, Br: 8.9 | 8.8
- CC(C)(N)CBr + methane, C -> ethane, CC + CC(N)CBr: 24.9 | 19.6
- NCc1csc(C=O)n1 + methane, C -> methylamine, CN + Cc1csc(C=O)n1: 16.6 | 8.5
- NCc1csc(C=O)n1 + hydroxylamine, NO -> NCc1csc(C=NO)n1 + water, O: -58.2 | -50.7
- NCc1csc(C=O)n1 + chlorine, ClCl -> NC(Cl)c1csc(C=O)n1 + hydrogen chloride, Cl: -139.7 | -135.9
- NCc1csc(C=O)n1 + water, O -> NCc1csc(C(O)O)n1: -20.0 | 27.1